Calculated bonds broken and formed (gas phase, 298.15 K, bond dissociation enthalpies in kcal/mol, ±0.5 kcal/mol)

FC(F)(F)c1ccoc1 + OO -> Oc1cocc1C(F)(F)F + O
Broken: C-H in FC(F)(F)c1ccoc1 120.3, O-O in OO 50.1
Formed: C-O in Oc1cocc1C(F)(F)F 113.5, H-O in O 118.6
ΔH = 170.4 - 232.1 = -61.7 kcal/mol

Fc1cocc1F + Cl -> Fc1cocc1Cl + F
Broken: C-F in Fc1cocc1F 125.7, Cl-H in Cl 103.0
Formed: C-Cl in Fc1cocc1Cl 100.5, F-H in F 136.3
ΔH = 228.7 - 236.8 = -8.1 kcal/mol